Vibrations (calculated, isolated molecules, harmonic)

**O=C(c1cccnn1)[C@@H]1CSC[C@@H]2[C@H]3NCC[C@@H]3N[C@@H]21, C14H18N4OS**

Vibrational wavenumbers, cm⁻¹: 23, 43, 48, 85, 95, 109, 124, 155, 171, 217, 242, 248, 266, 311, 343, 371, 385, 411, 451, 492, 507, 515, 569, 608, 619, 634, 652, 680, 710, 726, 764, 766, 803, 817, 842, 847, 868, 890, 907, 921, 941, 974, 979, 979, 1011, 1019, 1024, 1028, 1034, 1056, 1067, 1080, 1102, 1112, 1133, 1150, 1166, 1171, 1174, 1184, 1190, 1204, 1220, 1230, 1246, 1253, 1275, 1284, 1294, 1298, 1309, 1332, 1343, 1349, 1378, 1381, 1392, 1418, 1419, 1432, 1449, 1455, 1469, 1489, 1491, 1505, 1530, 1599, 1621, 1750, 2950, 2990, 3038, 3044, 3050, 3052, 3062, 3066, 3075, 3083, 3099, 3120, 3129, 3195, 3210, 3224, 3532, 3548
Zero-point energy: 829.6 kJ/mol
Entropy at 298.15 K (vibrations below 60 cm^-1 counted as 60): 549.9 J/(mol K)
Rotational constants (GHz): 0.555, 0.199, 0.177

**OC/C=C\[C@@H](O)OC(F)(F)F, C5H7F3O3**

Vibrational wavenumbers, cm⁻¹: 30, 51, 74, 141, 181, 206, 260, 271, 357, 421, 471, 507, 530, 555, 612, 651, 681, 722, 738, 822, 852, 908, 961, 975, 1007, 1018, 1111, 1167, 1206, 1235, 1259, 1275, 1301, 1360, 1400, 1411, 1430, 1440, 1495, 1504, 1715, 3024, 3084, 3124, 3151, 3186, 3651, 3783
Zero-point energy: 342.8 kJ/mol
Entropy at 298.15 K (vibrations below 60 cm^-1 counted as 60): 429.0 J/(mol K)
Rotational constants (GHz): 1.941, 0.676, 0.652